Geometry and vibrations, calculated (isolated molecules, Å, at the energy minimum)

COc1ccc(CCl)s1, C6H7ClOS:

16
C6H7ClOS
C -3.0827 -0.3829 -0.5899
O -2.0150 0.3902 -1.1174
C -0.8293 0.1764 -0.5207
C -0.4829 -0.6659 0.4980
C 0.9049 -0.5575 0.8074
C 1.5713 0.3417 0.0309
C 3.0035 0.7035 0.1017
Cl 3.2702 2.3040 0.8902
S 0.5086 1.0960 -1.1078
H -2.8846 -1.4476 -0.7191
H -3.9656 -0.0990 -1.1509
H -3.2273 -0.1630 0.4685
H -1.1691 -1.3251 1.0028
H 1.3914 -1.1273 1.5853
H 3.4650 0.7821 -0.8775
H 3.5416 -0.0257 0.6986

Harmonic vibrations (cm^-1): 45, 67, 106, 194, 208, 247, 305, 372, 412, 513, 557, 576, 670, 723, 733, 762, 779, 868, 917, 1042, 1068, 1154, 1184, 1215, 1224, 1261, 1277, 1294, 1382, 1470, 1486, 1502, 1516, 1552, 1607, 3029, 3098, 3101, 3161, 3170, 3209, 3242
Zero-point energy: 3.242 eV
Entropy at 298.15 K (vibrations below 60 cm^-1 counted as 60): 403.8 J/(mol K)
Rotational constants (GHz): 3.425, 0.573, 0.531

C=C(CO/C=C/C(C)C)C(C)(C)C, C12H22O:

35
C12H22O
C 1.7952 -2.3045 1.4345
C 1.4677 -1.5086 0.4124
C 0.3899 -0.4874 0.6384
O -0.6513 -0.6532 -0.3155
C -1.6709 0.2394 -0.2266
C -1.8082 1.2482 0.6371
C -2.9979 2.1633 0.6203
C -2.5762 3.5945 0.2928
C -3.7286 2.1202 1.9606
C 2.1570 -1.5586 -0.9461
C 2.2887 -0.1495 -1.5312
C 3.5547 -2.1676 -0.8394
C 1.3276 -2.4229 -1.9061
H 1.2528 -2.2536 2.3688
H 2.6022 -3.0190 1.3771
H -0.0202 -0.5942 1.6456
H 0.7960 0.5249 0.5436
H -2.4184 0.0343 -0.9818
H -1.0556 1.4460 1.3908
H -3.6826 1.8174 -0.1590
H -3.4361 4.2650 0.2969
H -2.0985 3.6482 -0.6843
H -1.8647 3.9586 1.0364
H -4.6023 2.7723 1.9488
H -4.0542 1.1089 2.1995
H -3.0692 2.4594 2.7620
H 2.8701 0.4987 -0.8731
H 2.8023 -0.2007 -2.4915
H 1.3133 0.3062 -1.6973
H 4.1754 -1.6147 -0.1339
H 4.0354 -2.1380 -1.8178
H 3.5194 -3.2101 -0.5249
H 1.8237 -2.4720 -2.8773
H 1.2337 -3.4367 -1.5165
H 0.3298 -2.0139 -2.0429

Harmonic vibrations (cm^-1): 29, 38, 58, 91, 107, 113, 169, 230, 232, 232, 256, 286, 290, 294, 312, 327, 343, 370, 377, 408, 449, 467, 484, 503, 605, 653, 711, 741, 824, 873, 885, 929, 932, 947, 954, 958, 964, 971, 972, 992, 1020, 1036, 1054, 1064, 1139, 1157, 1208, 1216, 1226, 1245, 1256, 1274, 1295, 1339, 1343, 1349, 1393, 1395, 1398, 1400, 1406, 1418, 1425, 1462, 1485, 1493, 1494, 1496, 1499, 1508, 1510, 1514, 1516, 1518, 1535, 1688, 1704, 3008, 3025, 3026, 3027, 3029, 3030, 3034, 3058, 3096, 3101, 3102, 3102, 3109, 3114, 3115, 3117, 3118, 3142, 3154, 3170, 3186, 3243
Zero-point energy: 8.614 eV
Entropy at 298.15 K (vibrations below 60 cm^-1 counted as 60): 522.6 J/(mol K)
Rotational constants (GHz): 1.750, 0.302, 0.288

C=C(CO/C=C\C(C)C)C(C)(C)C, C12H22O:

35
C12H22O
C -0.6863 1.4437 -0.3140
C -0.3937 0.5756 -1.2837
C -0.3354 -0.9034 -0.9747
O -0.3291 -1.2001 0.4091
C 0.8664 -0.9635 1.0246
C 0.9925 -0.9497 2.3504
C -0.1260 -1.1402 3.3298
C -0.2537 0.0820 4.2371
C 0.0992 -2.4009 4.1625
C -0.1066 0.9677 -2.7256
C 1.3822 0.7478 -3.0278
C -0.4319 2.4348 -2.9882
C -0.9443 0.1059 -3.6780
H -0.8586 1.0994 0.6951
H -0.7564 2.5044 -0.4982
H 0.5393 -1.3603 -1.4486
H -1.2178 -1.4024 -1.3736
H 1.7088 -0.8046 0.3602
H 1.9895 -0.7904 2.7439
H -1.0528 -1.2567 2.7661
H 0.6699 0.2384 4.7978
H -0.4514 0.9839 3.6587
H -1.0633 -0.0513 4.9552
H 1.0344 -2.3262 4.7208
H -0.7097 -2.5406 4.8804
H 0.1547 -3.2845 3.5283
H 1.6007 1.0509 -4.0527
H 1.6724 -0.2974 -2.9250
H 2.0004 1.3428 -2.3554
H -1.4787 2.6530 -2.7772
H 0.1872 3.0954 -2.3818
H -0.2389 2.6667 -4.0360
H -2.0090 0.2239 -3.4741
H -0.6947 -0.9519 -3.5957
H -0.7592 0.4077 -4.7095

Harmonic vibrations (cm^-1): 14, 23, 34, 53, 97, 123, 202, 233, 235, 250, 256, 264, 279, 308, 320, 334, 348, 369, 383, 393, 424, 465, 526, 553, 564, 699, 741, 752, 762, 838, 871, 928, 930, 935, 944, 949, 954, 958, 961, 973, 992, 1040, 1050, 1065, 1138, 1140, 1187, 1201, 1206, 1245, 1252, 1263, 1318, 1334, 1345, 1357, 1398, 1399, 1400, 1407, 1416, 1426, 1442, 1448, 1487, 1491, 1493, 1496, 1498, 1501, 1508, 1512, 1515, 1516, 1530, 1692, 1723, 3017, 3024, 3027, 3029, 3030, 3034, 3060, 3092, 3096, 3104, 3104, 3105, 3110, 3111, 3111, 3114, 3116, 3116, 3147, 3167, 3173, 3255
Zero-point energy: 8.606 eV
Entropy at 298.15 K (vibrations below 60 cm^-1 counted as 60): 523.7 J/(mol K)
Rotational constants (GHz): 1.872, 0.309, 0.295